Reaction enthalpies from bond strengths (computed, isolated molecules, 298.15 K, bond dissociation enthalpies in kJ/mol, ±2 kJ/mol)

CC(=O)Nc1cnccc1Cl + hydrogen bromide (Br) -> CC(=O)Br + Nc1cnccc1Cl: ΔH 36.0 kJ/mol
  broken: C-N in CC(=O)Nc1cnccc1Cl 346.0, Br-H in hydrogen bromide (Br) 364.7
  formed: C-Br in CC(=O)Br 290.0, N-H in Nc1cnccc1Cl 384.7